Conformers, calculated (isolated molecules, atoms numbered as in the SMILES, hydrogens last, ±0.4 kJ/mol)

FC[C@@H]1C[C@@H]1c1cccs1:

{"conformer": "1", "shape": "F1-C2-C3-C4 156°; C4-C5-C6-C7 -132°", "energy_above_the_lowest_kj_per_mol": 0.00}
{"conformer": "2", "shape": "F1-C2-C3-C4 -79°; C4-C5-C6-C7 29°", "energy_above_the_lowest_kj_per_mol": 1.00}
{"conformer": "3", "shape": "F1-C2-C3-C4 16°; C4-C5-C6-C7 33°", "energy_above_the_lowest_kj_per_mol": 9.42}
{"conformer": "4", "shape": "F1-C2-C3-C4 16°; C4-C5-C6-C7 -140°", "energy_above_the_lowest_kj_per_mol": 11.00}

FC[C@@H]1C[C@H]1c1cccs1:

{"conformer": "1", "shape": "F1-C2-C3-C4 149°; C4-C5-C6-C7 -32°", "energy_above_the_lowest_kj_per_mol": 0.00}
{"conformer": "2", "shape": "F1-C2-C3-C4 150°; C4-C5-C6-C7 126°", "energy_above_the_lowest_kj_per_mol": 0.18}
{"conformer": "3", "shape": "F1-C2-C3-C4 35°; C4-C5-C6-C7 102°", "energy_above_the_lowest_kj_per_mol": 3.19}

Fc1ccc([C@@H]2C[C@@H]2C2CC2)cc1:

{"conformer": "1", "shape": "C4-C5-C6-C7 138°; C7-C8-C9-C10 -177°", "energy_above_the_lowest_kj_per_mol": 0.00}
{"conformer": "2", "shape": "C4-C5-C6-C7 143°; C7-C8-C9-C10 61°", "energy_above_the_lowest_kj_per_mol": 0.18}
{"conformer": "3", "shape": "C4-C5-C6-C7 158°; C7-C8-C9-C10 -60°", "energy_above_the_lowest_kj_per_mol": 9.01}

Fc1ccc([C@@H]2C[C@H]2C2CC2)cc1:

{"conformer": "1", "shape": "C4-C5-C6-C7 129°; C7-C8-C9-C10 -58°", "energy_above_the_lowest_kj_per_mol": 0.00}
{"conformer": "2", "shape": "C4-C5-C6-C7 129°; C7-C8-C9-C10 127°", "energy_above_the_lowest_kj_per_mol": 0.00}
{"conformer": "3", "shape": "C4-C5-C6-C7 147°; C7-C8-C9-C10 128°", "energy_above_the_lowest_kj_per_mol": 0.23}
{"conformer": "4", "shape": "C4-C5-C6-C7 128°; C7-C8-C9-C10 -110°", "energy_above_the_lowest_kj_per_mol": 1.34}